# Bond dissociation enthalpies of c1cnc2c(c1)CCN2 (computed, isolated molecules, 298.15 K, ±0.02 eV)

bond: radicals formed, bond dissociation enthalpy (eV)
- C-H: [CH]1CNc2ncccc21 + [H], 3.637
- N-H: c1cnc2c(c1)CC[N]2 + [H], 3.904
- C-H: [CH]1Cc2cccnc2N1 + [H], 3.925
- C-H: [c]1ccc2c(n1)NCC2 + [H], 4.696
- C-H: [c]1ccnc2c1CCN2 + [H], 4.848
- C-H: [c]1cnc2c(c1)CCN2 + [H], 4.949